**Conformers, calculated (gas phase, atoms numbered as in the SMILES, hydrogens last, from a machine-learned potential, ±0.4 kJ/mol)**

CC(C)(C)c1cccnc1C(=O)O

conformer: shape | energy above the lowest (kJ/mol)
1: C1-C2-C5-C6 118°; N9-C10-C11-O12 -180°; C10-C11-O13-H26 0°; hydrogen bond O13-H···N9 1.81 Å | 0.00
2: C1-C2-C5-C6 -16°; N9-C10-C11-O12 -111°; C10-C11-O13-H26 -175° | 13.43
3: C1-C2-C5-C6 -22°; N9-C10-C11-O12 75°; C10-C11-O13-H26 176° | 19.61

CC(C)(C)c1cccnc1CF

1: C1-C2-C5-C6 125°; N9-C10-C11-F12 -89° | 0.00
2: C1-C2-C5-C6 96°; N9-C10-C11-F12 -125° | 0.02

CC(C)(C)c1cccnc1O[N+](=O)[O-]

1: C1-C2-C5-C6 117°; N9-C10-O11-N12 66°; C10-O11-N12-O13 -166° | 0.00
2: C1-C2-C5-C6 -177°; N9-C10-O11-N12 80°; C10-O11-N12-O13 10° | 9.54

CC(C)(C)c1cccnc1Oc1ccccc1

1: C1-C2-C5-C6 -1°; N9-C10-O11-C12 10°; C10-O11-C12-C13 -112° | 0.00
2: C1-C2-C5-C6 119°; N9-C10-O11-C12 17°; C10-O11-C12-C13 -126° | 0.18
3: C1-C2-C5-C6 -120°; N9-C10-O11-C12 29°; C10-O11-C12-C13 -133° | 0.65

CC(C)(C)c1ncccc1-c1ccc(F)cc1

1: C1-C2-C5-N6 -19°; C9-C10-C11-C12 -98° | 0.00
2: C1-C2-C5-N6 113°; C9-C10-C11-C12 83° | 0.44

CC(C)(C)c1ncccc1C(F)F

1: C1-C2-C5-N6 5°; C9-C10-C11-F12 41° | 0.00
2: C1-C2-C5-N6 97°; C9-C10-C11-F12 106° | 10.67